Reaction thermochemistry, calculated (gas phase, 298.15 K, ±0.02 eV):

reaction: type | reaction enthalpy (eV) | Gibbs energy of reaction (eV)
- N=C(N)CCl + C (methane) -> CC(=N)N + CCl (chloromethane): exchange of groups with methane | 0.088 | 0.025
- N=C(N)CCl + [H][H] (hydrogen) -> NC(N)CCl: hydrogenation of the C=N bond | -0.645 | -0.256
- N=C(N)CCl + C (methane) -> CCCl (chloroethane) + N=CN: exchange of groups with methane | 0.209 | 0.129
- N=C(N)CCl + O (water) -> N=C(N)CO + Cl (hydrogen chloride): exchange of chlorine for hydroxyl | 0.133 | 0.164
- N=C(N)CCl + ClCl (chlorine) -> N=C(N)C(Cl)Cl + Cl (hydrogen chloride): chlorination of a saturated carbon | -1.069 | -1.050
- N=C(N)CN + C (methane) -> CC(=N)N + CN (methylamine): exchange of groups with methane | 0.206 | 0.103
- N=C(N)CN + ClCl (chlorine) -> N=C(N)C(N)Cl + Cl (hydrogen chloride): chlorination of a saturated carbon | -1.448 | -1.417
- N=C(N)CN + [H][H] (hydrogen) -> NCC(N)N: hydrogenation of the C=N bond | -0.539 | -0.164
- N=C(N)CN + C (methane) -> CCN (ethylamine) + N=CN: exchange of groups with methane | 0.336 | 0.246
- N=C(N)COC(F)(F)F + C (methane) -> CC(=N)N + COC(F)(F)F: exchange of groups with methane | 0.091 | -0.022
- N=C(N)COC(F)(F)F + [H][H] (hydrogen) -> NC(N)COC(F)(F)F: hydrogenation of the C=N bond | -0.640 | -0.263
- N=C(N)COC(F)(F)F + ClCl (chlorine) -> N=C(N)C(Cl)OC(F)(F)F + Cl (hydrogen chloride): chlorination of a saturated carbon | -1.171 | -1.130
- N=C(N)COC(F)(F)F + C (methane) -> CCOC(F)(F)F + N=CN: exchange of groups with methane | 0.160 | 0.065
- N=C(N)Cc1ccco1 + O[N+](=O)[O-] (nitric acid) -> N=C(N)Cc1cc([N+](=O)[O-])co1 + O (water): nitration of the aromatic ring with nitric acid | -1.148 | -1.089
- N=C(N)Cc1ccco1 + ClCl (chlorine) -> N=C(N)C(Cl)c1ccco1 + Cl (hydrogen chloride): chlorination of a saturated carbon | -1.125 | -1.097
- N=C(N)Cc1ccco1 + C (methane) -> CCc1ccco1 (2-ethylfuran) + N=CN: exchange of groups with methane | 0.297 | 0.199
- N=C(N)Cc1ccco1 + O[N+](=O)[O-] (nitric acid) -> N=C(N)Cc1ccc([N+](=O)[O-])o1 + O (water): nitration of the aromatic ring with nitric acid | -1.118 | -1.058
- N=C(N)Cc1ccco1 + C (methane) -> CC(=N)N + Cc1ccco1 (2-methylfuran): exchange of groups with methane | 0.072 | -0.038
- N=C(N)Cc1ccco1 + ClCl (chlorine) -> N=C(N)Cc1occc1Cl + Cl (hydrogen chloride): chlorination of the aromatic ring | -1.148 | -1.124
- N=C(N)Cc1ccco1 + [H][H] (hydrogen) -> NC(N)Cc1ccco1: hydrogenation of the C=N bond | -0.562 | -0.177
- N=C(N)Cc1ccco1 + ClCl (chlorine) -> N=C(N)Cc1cc(Cl)co1 + Cl (hydrogen chloride): chlorination of the aromatic ring | -1.118 | -1.096